Conformers, computed (gas phase, atoms numbered as in the SMILES, hydrogens last, from a machine-learned potential, ±0.4 kJ/mol):

**CCOC(=O)[C@@H](C)N**

conformer: shape | energy above the lowest (kJ/mol)
- 1: C1-C2-O3-C4 81°; C2-O3-C4-O5 3°; O3-C4-C6-C7 77°; C4-C6-N8-H18 62° | 0.00
- 2: C1-C2-O3-C4 179°; C2-O3-C4-O5 1°; O3-C4-C6-C7 76°; C4-C6-N8-H18 -54° | 0.03
- 3: C1-C2-O3-C4 -82°; C2-O3-C4-O5 0°; O3-C4-C6-C7 77°; C4-C6-N8-H18 -55° | 0.50
- 4: C1-C2-O3-C4 179°; C2-O3-C4-O5 1°; O3-C4-C6-C7 83°; C4-C6-N8-H18 -42° | 4.36
- 5: C1-C2-O3-C4 82°; C2-O3-C4-O5 2°; O3-C4-C6-C7 85°; C4-C6-N8-H18 -161° | 4.43

**C#CCC(=S)OC**

- 1: C2-C3-C4-S5 117°; C3-C4-O6-C7 179° | 0.00
- 2: C2-C3-C4-S5 108°; C3-C4-O6-C7 -5° | 31.58

**COC(=O)/C=C\OCc1ccc(Cl)cc1**

- 1: C1-O2-C3-O4 0°; O2-C3-C5-C6 169°; C5-C6-O7-C8 154°; C6-O7-C8-C9 -75°; O7-C8-C9-C10 154° | 0.00
- 2: C1-O2-C3-O4 0°; O2-C3-C5-C6 171°; C5-C6-O7-C8 153°; C6-O7-C8-C9 -75°; O7-C8-C9-C10 -27° | 0.03
- 3: C1-O2-C3-O4 -1°; O2-C3-C5-C6 -154°; C5-C6-O7-C8 14°; C6-O7-C8-C9 61°; O7-C8-C9-C10 -145° | 2.64